# Conformers, calculated (isolated molecules, atoms numbered as in the SMILES, hydrogens last, ±0.1 kcal/mol)

## C=C(C)COC(=O)/C=C/c1ccc(N)cc1

| conformer | shape | energy above the lowest (kcal/mol) |
| --- | --- | --- |
| 1 | C1-C2-C4-O5 122°; C2-C4-O5-C6 174°; C4-O5-C6-O7 0°; O5-C6-C8-C9 179°; C8-C9-C10-C11 -2° | 0.00 |
| 2 | C1-C2-C4-O5 125°; C2-C4-O5-C6 173°; C4-O5-C6-O7 0°; O5-C6-C8-C9 179°; C8-C9-C10-C11 179° | 0.01 |
| 3 | C1-C2-C4-O5 1°; C2-C4-O5-C6 -175°; C4-O5-C6-O7 0°; O5-C6-C8-C9 -178°; C8-C9-C10-C11 4° | 0.24 |
| 4 | C1-C2-C4-O5 -116°; C2-C4-O5-C6 88°; C4-O5-C6-O7 2°; O5-C6-C8-C9 -179°; C8-C9-C10-C11 2° | 0.38 |
| 5 | C1-C2-C4-O5 -2°; C2-C4-O5-C6 -179°; C4-O5-C6-O7 0°; O5-C6-C8-C9 0°; C8-C9-C10-C11 -178° | 0.80 |

## C=C(C)COC(=O)/C=C\c1ccc(N)cc1

| conformer | shape | energy above the lowest (kcal/mol) |
| --- | --- | --- |
| 1 | C1-C2-C4-O5 -122°; C2-C4-O5-C6 85°; C4-O5-C6-O7 3°; O5-C6-C8-C9 174°; C8-C9-C10-C11 -180° | 0.00 |
| 2 | C1-C2-C4-O5 124°; C2-C4-O5-C6 179°; C4-O5-C6-O7 4°; O5-C6-C8-C9 47°; C8-C9-C10-C11 -142° | 0.08 |
| 3 | C1-C2-C4-O5 -126°; C2-C4-O5-C6 163°; C4-O5-C6-O7 3°; O5-C6-C8-C9 16°; C8-C9-C10-C11 46° | 0.27 |
| 4 | C1-C2-C4-O5 -5°; C2-C4-O5-C6 173°; C4-O5-C6-O7 4°; O5-C6-C8-C9 34°; C8-C9-C10-C11 42° | 0.36 |

## C=C(C)COC(=O)/C=C/c1ccco1

| conformer | shape | energy above the lowest (kcal/mol) |
| --- | --- | --- |
| 1 | C1-C2-C4-O5 122°; C2-C4-O5-C6 176°; C4-O5-C6-O7 0°; O5-C6-C8-C9 -179°; C8-C9-C10-C11 -179° | 0.00 |
| 2 | C1-C2-C4-O5 122°; C2-C4-O5-C6 100°; C4-O5-C6-O7 0°; O5-C6-C8-C9 -179°; C8-C9-C10-C11 -179° | 0.12 |
| 3 | C1-C2-C4-O5 1°; C2-C4-O5-C6 180°; C4-O5-C6-O7 0°; O5-C6-C8-C9 179°; C8-C9-C10-C11 180° | 0.22 |
| 4 | C1-C2-C4-O5 3°; C2-C4-O5-C6 89°; C4-O5-C6-O7 2°; O5-C6-C8-C9 -179°; C8-C9-C10-C11 -179° | 0.23 |
| 5 | C1-C2-C4-O5 117°; C2-C4-O5-C6 -88°; C4-O5-C6-O7 -3°; O5-C6-C8-C9 179°; C8-C9-C10-C11 179° | 0.35 |

## C=CC(=O)OCC(=O)O

| conformer | shape | energy above the lowest (kcal/mol) |
| --- | --- | --- |
| 1 | C1-C2-C3-O4 0°; C2-C3-O5-C6 -177°; C3-O5-C6-C7 74°; O5-C6-C7-O8 5°; C6-C7-O9-H15 -179° | 0.00 |
| 2 | C1-C2-C3-O4 -180°; C2-C3-O5-C6 -177°; C3-O5-C6-C7 73°; O5-C6-C7-O8 7°; C6-C7-O9-H15 -179° | 0.51 |
| 3 | C1-C2-C3-O4 -1°; C2-C3-O5-C6 179°; C3-O5-C6-C7 -70°; O5-C6-C7-O8 168°; C6-C7-O9-H15 -180° | 0.75 |
| 4 | C1-C2-C3-O4 0°; C2-C3-O5-C6 -180°; C3-O5-C6-C7 180°; O5-C6-C7-O8 0°; C6-C7-O9-H15 180° | 1.61 |
| 5 | C1-C2-C3-O4 -179°; C2-C3-O5-C6 -180°; C3-O5-C6-C7 179°; O5-C6-C7-O8 -1°; C6-C7-O9-H15 180° | 1.74 |

## C=CC(=O)OCC(=O)OC

| conformer | shape | energy above the lowest (kcal/mol) |
| --- | --- | --- |
| 1 | C1-C2-C3-O4 178°; C2-C3-O5-C6 177°; C3-O5-C6-C7 -72°; O5-C6-C7-O8 -8°; C6-C7-O9-C10 179° | 0.00 |
| 2 | C1-C2-C3-O4 -1°; C2-C3-O5-C6 179°; C3-O5-C6-C7 -70°; O5-C6-C7-O8 169°; C6-C7-O9-C10 179° | 0.08 |
| 3 | C1-C2-C3-O4 176°; C2-C3-O5-C6 178°; C3-O5-C6-C7 -72°; O5-C6-C7-O8 172°; C6-C7-O9-C10 180° | 0.57 |
| 4 | C1-C2-C3-O4 178°; C2-C3-O5-C6 179°; C3-O5-C6-C7 -69°; O5-C6-C7-O8 168°; C6-C7-O9-C10 179° | 0.57 |
| 5 | C1-C2-C3-O4 0°; C2-C3-O5-C6 -180°; C3-O5-C6-C7 180°; O5-C6-C7-O8 -1°; C6-C7-O9-C10 179° | 1.23 |

## C=CC(=O)OCC(F)F

| conformer | shape | energy above the lowest (kcal/mol) |
| --- | --- | --- |
| 1 | C1-C2-C3-O4 -1°; C2-C3-O5-C6 178°; C3-O5-C6-C7 80°; O5-C6-C7-F8 179° | 0.00 |
| 2 | C1-C2-C3-O4 -179°; C2-C3-O5-C6 178°; C3-O5-C6-C7 79°; O5-C6-C7-F8 61° | 0.46 |
| 3 | C1-C2-C3-O4 0°; C2-C3-O5-C6 179°; C3-O5-C6-C7 -179°; O5-C6-C7-F8 68° | 0.47 |
| 4 | C1-C2-C3-O4 -175°; C2-C3-O5-C6 -178°; C3-O5-C6-C7 -176°; O5-C6-C7-F8 -66° | 0.93 |